**Enthalpies of homolysis, calculated (gas phase, 298.15 K, from a machine-learned potential, ±0.6 kcal/mol)**

CS(=O)(=O)c1ccc2cccc(CO)c2c1:

bond: radicals formed | enthalpy of homolysis (kcal/mol)
C-S: methyl radical ([CH3]) + O=[S](=O)c1ccc2cccc(CO)c2c1 | 71.8
C-O: [CH2]c1cccc2ccc(S(C)(=O)=O)cc12 + hydroxyl radical ([OH]) | 80.2
C-H: CS(=O)(=O)c1ccc2cccc([CH]O)c2c1 + hydrogen atom ([H]) | 82.0
C-S: C[S](=O)=O + OCc1cccc2cc[c]cc12 | 83.3
C-C: CS(=O)(=O)c1ccc2ccc[c]c2c1 + [CH2]O | 99.9
C-H: [CH2]S(=O)(=O)c1ccc2cccc(CO)c2c1 + hydrogen atom ([H]) | 104.2
O-H: CS(=O)(=O)c1ccc2cccc(C[O])c2c1 + hydrogen atom ([H]) | 105.5
C-H: CS(=O)(=O)c1ccc2cc[c]c(CO)c2c1 + hydrogen atom ([H]) | 112.9
C-H: CS(=O)(=O)c1ccc2c[c]cc(CO)c2c1 + hydrogen atom ([H]) | 113.0
C-H: CS(=O)(=O)c1c[c]c2cccc(CO)c2c1 + hydrogen atom ([H]) | 113.4
C-H: CS(=O)(=O)c1ccc2[c]ccc(CO)c2c1 + hydrogen atom ([H]) | 113.5
C-H: CS(=O)(=O)c1[c]c2c(CO)cccc2cc1 + hydrogen atom ([H]) | 114.2
C-H: CS(=O)(=O)c1[c]cc2cccc(CO)c2c1 + hydrogen atom ([H]) | 114.7

CS(=O)(=O)c1ccc2cccc(Cl)c2c1:

C-S: methyl radical ([CH3]) + O=[S](=O)c1ccc2cccc(Cl)c2c1 | 71.9
C-S: C[S](=O)=O + Clc1cccc2cc[c]cc12 | 82.8
C-Cl: CS(=O)(=O)c1ccc2ccc[c]c2c1 + chlorine atom ([Cl]) | 96.9
C-H: [CH2]S(=O)(=O)c1ccc2cccc(Cl)c2c1 + hydrogen atom ([H]) | 104.3
C-H: CS(=O)(=O)c1ccc2c[c]cc(Cl)c2c1 + hydrogen atom ([H]) | 113.2
C-H: CS(=O)(=O)c1c[c]c2cccc(Cl)c2c1 + hydrogen atom ([H]) | 113.6
C-H: CS(=O)(=O)c1ccc2[c]ccc(Cl)c2c1 + hydrogen atom ([H]) | 114.0
C-H: CS(=O)(=O)c1[c]cc2cccc(Cl)c2c1 + hydrogen atom ([H]) | 114.7
C-H: CS(=O)(=O)c1ccc2cc[c]c(Cl)c2c1 + hydrogen atom ([H]) | 114.7
C-H: CS(=O)(=O)c1[c]c2c(Cl)cccc2cc1 + hydrogen atom ([H]) | 115.2

CS(=O)(=O)c1ccc2cccc(S(C)(=O)=O)c2c1:

C-S: methyl radical ([CH3]) + CS(=O)(=O)c1cccc2ccc([S](=O)=O)cc12 | 72.6
C-S: CS(=O)(=O)c1ccc2cccc([S](=O)=O)c2c1 + methyl radical ([CH3]) | 73.2
C-S: CS(=O)(=O)c1ccc2ccc[c]c2c1 + C[S](=O)=O | 82.1
C-S: C[S](=O)=O + CS(=O)(=O)c1cccc2cc[c]cc12 | 83.1
C-H: [CH2]S(=O)(=O)c1ccc2cccc(S(C)(=O)=O)c2c1 + hydrogen atom ([H]) | 104.3
C-H: [CH2]S(=O)(=O)c1cccc2ccc(S(C)(=O)=O)cc12 + hydrogen atom ([H]) | 104.4
C-H: CS(=O)(=O)c1[c]c2c(S(C)(=O)=O)cccc2cc1 + hydrogen atom ([H]) | 113.3
C-H: CS(=O)(=O)c1ccc2c[c]cc(S(C)(=O)=O)c2c1 + hydrogen atom ([H]) | 113.5
C-H: CS(=O)(=O)c1ccc2[c]ccc(S(C)(=O)=O)c2c1 + hydrogen atom ([H]) | 113.5
C-H: CS(=O)(=O)c1c[c]c2cccc(S(C)(=O)=O)c2c1 + hydrogen atom ([H]) | 113.5
C-H: CS(=O)(=O)c1ccc2cc[c]c(S(C)(=O)=O)c2c1 + hydrogen atom ([H]) | 115.1
C-H: CS(=O)(=O)c1[c]cc2cccc(S(C)(=O)=O)c2c1 + hydrogen atom ([H]) | 115.1

CS(=O)(=O)c1ccc2cccc([N+](=O)[O-])c2c1:

C-N: CS(=O)(=O)c1ccc2ccc[c]c2c1 + O=[N+][O-] | 69.2
C-S: methyl radical ([CH3]) + O=[N+]([O-])c1cccc2ccc([S](=O)=O)cc12 | 72.2
C-S: C[S](=O)=O + O=[N+]([O-])c1cccc2cc[c]cc12 | 82.0
C-H: [CH2]S(=O)(=O)c1ccc2cccc([N+](=O)[O-])c2c1 + hydrogen atom ([H]) | 104.3
C-H: CS(=O)(=O)c1[c]c2c([N+](=O)[O-])cccc2cc1 + hydrogen atom ([H]) | 113.1
C-H: CS(=O)(=O)c1c[c]c2cccc([N+](=O)[O-])c2c1 + hydrogen atom ([H]) | 113.7
C-H: CS(=O)(=O)c1ccc2[c]ccc([N+](=O)[O-])c2c1 + hydrogen atom ([H]) | 113.9
C-H: CS(=O)(=O)c1ccc2c[c]cc([N+](=O)[O-])c2c1 + hydrogen atom ([H]) | 113.9
C-H: CS(=O)(=O)c1[c]cc2cccc([N+](=O)[O-])c2c1 + hydrogen atom ([H]) | 114.9
C-H: CS(=O)(=O)c1ccc2cc[c]c([N+](=O)[O-])c2c1 + hydrogen atom ([H]) | 115.5

CS(=O)(=O)c1cccc2ccc(Br)cc12:

C-S: methyl radical ([CH3]) + O=[S](=O)c1cccc2ccc(Br)cc12 | 72.5
C-S: C[S](=O)=O + Brc1ccc2ccc[c]c2c1 | 81.9
C-Br: CS(=O)(=O)c1cccc2cc[c]cc12 + bromine atom ([Br]) | 81.9
C-H: [CH2]S(=O)(=O)c1cccc2ccc(Br)cc12 + hydrogen atom ([H]) | 104.4
C-H: CS(=O)(=O)c1cccc2[c]cc(Br)cc12 + hydrogen atom ([H]) | 113.4
C-H: CS(=O)(=O)c1cc[c]c2ccc(Br)cc12 + hydrogen atom ([H]) | 113.4
C-H: CS(=O)(=O)c1c[c]cc2ccc(Br)cc12 + hydrogen atom ([H]) | 113.6
C-H: CS(=O)(=O)c1cccc2ccc(Br)[c]c12 + hydrogen atom ([H]) | 113.9
C-H: CS(=O)(=O)c1cccc2c[c]c(Br)cc12 + hydrogen atom ([H]) | 114.4
C-H: CS(=O)(=O)c1[c]ccc2ccc(Br)cc12 + hydrogen atom ([H]) | 114.8

CS(=O)(=O)c1cccc2ccc(C#N)cc12:

C-S: methyl radical ([CH3]) + N#Cc1ccc2cccc([S](=O)=O)c2c1 | 72.7
C-S: C[S](=O)=O + N#Cc1ccc2ccc[c]c2c1 | 81.1
C-H: [CH2]S(=O)(=O)c1cccc2ccc(C#N)cc12 + hydrogen atom ([H]) | 104.5
C-H: CS(=O)(=O)c1cc[c]c2ccc(C#N)cc12 + hydrogen atom ([H]) | 113.6
C-H: CS(=O)(=O)c1c[c]cc2ccc(C#N)cc12 + hydrogen atom ([H]) | 113.6
C-H: CS(=O)(=O)c1cccc2[c]cc(C#N)cc12 + hydrogen atom ([H]) | 113.8
C-H: CS(=O)(=O)c1cccc2ccc(C#N)[c]c12 + hydrogen atom ([H]) | 114.5
C-H: CS(=O)(=O)c1cccc2c[c]c(C#N)cc12 + hydrogen atom ([H]) | 114.9
C-H: CS(=O)(=O)c1[c]ccc2ccc(C#N)cc12 + hydrogen atom ([H]) | 115.0
C-C: CS(=O)(=O)c1cccc2cc[c]cc12 + [C]#N | 132.7

CS(=O)(=O)c1cccc2ccc(CO)cc12:

C-S: methyl radical ([CH3]) + O=[S](=O)c1cccc2ccc(CO)cc12 | 72.0
C-O: [CH2]c1ccc2cccc(S(C)(=O)=O)c2c1 + hydroxyl radical ([OH]) | 80.5
C-H: CS(=O)(=O)c1cccc2ccc([CH]O)cc12 + hydrogen atom ([H]) | 81.7
C-S: C[S](=O)=O + OCc1ccc2ccc[c]c2c1 | 82.0
C-C: CS(=O)(=O)c1cccc2cc[c]cc12 + [CH2]O | 99.7
C-H: [CH2]S(=O)(=O)c1cccc2ccc(CO)cc12 + hydrogen atom ([H]) | 104.4
O-H: CS(=O)(=O)c1cccc2ccc(C[O])cc12 + hydrogen atom ([H]) | 105.2
C-H: CS(=O)(=O)c1cccc2ccc(CO)[c]c12 + hydrogen atom ([H]) | 112.7
C-H: CS(=O)(=O)c1cccc2[c]cc(CO)cc12 + hydrogen atom ([H]) | 113.1
C-H: CS(=O)(=O)c1cc[c]c2ccc(CO)cc12 + hydrogen atom ([H]) | 113.2
C-H: CS(=O)(=O)c1cccc2c[c]c(CO)cc12 + hydrogen atom ([H]) | 113.4
C-H: CS(=O)(=O)c1c[c]cc2ccc(CO)cc12 + hydrogen atom ([H]) | 113.4
C-H: CS(=O)(=O)c1[c]ccc2ccc(CO)cc12 + hydrogen atom ([H]) | 114.3

CS(=O)(=O)c1cccc2ccc(Cl)cc12:

C-S: methyl radical ([CH3]) + O=[S](=O)c1cccc2ccc(Cl)cc12 | 72.4
C-S: C[S](=O)=O + Clc1ccc2ccc[c]c2c1 | 81.8
C-Cl: CS(=O)(=O)c1cccc2cc[c]cc12 + chlorine atom ([Cl]) | 96.7
C-H: [CH2]S(=O)(=O)c1cccc2ccc(Cl)cc12 + hydrogen atom ([H]) | 104.5
C-H: CS(=O)(=O)c1cc[c]c2ccc(Cl)cc12 + hydrogen atom ([H]) | 113.3
C-H: CS(=O)(=O)c1cccc2[c]cc(Cl)cc12 + hydrogen atom ([H]) | 113.5
C-H: CS(=O)(=O)c1c[c]cc2ccc(Cl)cc12 + hydrogen atom ([H]) | 113.6
C-H: CS(=O)(=O)c1cccc2ccc(Cl)[c]c12 + hydrogen atom ([H]) | 114.5
C-H: CS(=O)(=O)c1cccc2c[c]c(Cl)cc12 + hydrogen atom ([H]) | 114.8
C-H: CS(=O)(=O)c1[c]ccc2ccc(Cl)cc12 + hydrogen atom ([H]) | 114.8